# Bonds broken and formed, calculated (isolated molecules, 298.15 K, bond dissociation enthalpies in kcal/mol, ±0.7 kcal/mol)

Fc1ccc(C=C(C2CCC2)C2CC2)cc1 + CCl → C + Fc1ccc(C=C(C2CC2)C2CC(Cl)C2)cc1
Broken: H-C in Fc1ccc(C=C(C2CCC2)C2CC2)cc1 101.4, C-Cl in CCl 83.6
Formed: H-C in C 104.7, C-Cl in Fc1ccc(C=C(C2CC2)C2CC(Cl)C2)cc1 88.3
ΔH = 185.0 - 193.0 = -8.0 kcal/mol